## Bonds broken and formed (calculated, isolated molecules, 298.15 K, bond dissociation enthalpies in kJ/mol, ±2 kJ/mol)

C=CCCC(=N)O + [H][H] -> N=CO + C=CCC
Broken: C-C in C=CCCC(=N)O 399.0, H-H in [H][H] 435.4
Formed: C-H in N=CO 427.9, C-H in C=CCC 425.1
ΔH = 834.4 - 853.0 = -18.6 kJ/mol

CC(C)(C)C=CCBr + N -> NCBr + C=CC(C)(C)C
Broken: C-C in CC(C)(C)C=CCBr 422.6, N-H in N 448.6
Formed: C-N in NCBr 377.2, C-H in C=CC(C)(C)C 462.7
ΔH = 871.2 - 839.9 = 31.3 kJ/mol

CC#CCC(=O)Br + [H][H] -> CC(=O)Br + C#CC
Broken: C-C in CC#CCC(=O)Br 493.1, H-H in [H][H] 435.4
Formed: C-H in CC(=O)Br 409.6, C-H in C#CC 558.1
ΔH = 928.5 - 967.7 = -39.2 kJ/mol

COC(=O)c1cccc(C(=O)NCC(N)=O)c1 + OO -> NO + COC(=O)c1cccc(C(=O)NCC(=O)O)c1
Broken: N-C in COC(=O)c1cccc(C(=O)NCC(N)=O)c1 424.2, O-O in OO 209.5
Formed: N-O in NO 265.9, C-O in COC(=O)c1cccc(C(=O)NCC(=O)O)c1 460.4
ΔH = 633.7 - 726.3 = -92.6 kJ/mol

COC(=O)c1ccc2ccccc2c1 + Cl -> COC(=O)c1ccc2ccc(Cl)cc2c1 + [H][H]
Broken: C-H in COC(=O)c1ccc2ccccc2c1 472.5, Cl-H in Cl 431.1
Formed: C-Cl in COC(=O)c1ccc2ccc(Cl)cc2c1 405.8, H-H in [H][H] 435.4
ΔH = 903.6 - 841.2 = 62.4 kJ/mol